## Bonds broken and formed, calculated (isolated molecules, 298.15 K, bond dissociation enthalpies in kJ/mol, machine-learned potential, ±1.8 kJ/mol)

COC(=O)C(C)=S + hydrogen, [H][H] -> COC(=O)C=S + methane, C
Broken: C-C in COC(=O)C(C)=S 349.0, H-H in hydrogen, [H][H] 435.4
Formed: C-H in COC(=O)C=S 373.8, C-H in methane, C 438.0
ΔH = 784.4 - 811.8 = -27.4 kJ/mol